Conformers, computed (gas phase, atoms numbered as in the SMILES, hydrogens last, ±0.1 kcal/mol)

CC(=O)C[C@H]1O[C@H]1F

conformer,shape,energy above the lowest (kcal/mol)
1,C1-C2-C4-C5 177°; C2-C4-C5-O6 -165°,0.00
2,C1-C2-C4-C5 -162°; C2-C4-C5-O6 88°,0.33
3,C1-C2-C4-C5 -89°; C2-C4-C5-O6 74°,0.46

CN[C@]1(Oc2ccc3ncnnc3c2O)CCCC[C@]1(Cl)CCO

conformer,shape,energy above the lowest (kcal/mol)
1,C1-N2-C3-O4 87°; N2-C3-O4-C5 -59°; C3-O4-C5-C6 -94°; C13-C14-O15-H32 -3°; C19-C20-C22-C23 177°; N2 on C3 axial; O4 on C3 equatorial; Cl21 on C20 axial; C22 on C20 equatorial; hydrogen bond O15-H···N12 2.11 Å,0.00
2,C1-N2-C3-O4 88°; N2-C3-O4-C5 -42°; C3-O4-C5-C6 -96°; C13-C14-O15-H32 -2°; C19-C20-C22-C23 50°; N2 on C3 equatorial; O4 on C3 axial; Cl21 on C20 equatorial; C22 on C20 axial; hydrogen bond O15-H···N12 2.11 Å,0.77
3,C1-N2-C3-O4 -54°; N2-C3-O4-C5 -33°; C3-O4-C5-C6 -63°; C13-C14-O15-H32 179°; C19-C20-C22-C23 176°; N2 on C3 equatorial; O4 on C3 axial; Cl21 on C20 equatorial; C22 on C20 axial; hydrogen bond O24-H···N2 1.89 Å,1.71
4,C1-N2-C3-O4 -57°; N2-C3-O4-C5 -74°; C3-O4-C5-C6 55°; C13-C14-O15-H32 1°; C19-C20-C22-C23 48°; N2 on C3 equatorial; O4 on C3 axial; Cl21 on C20 equatorial; C22 on C20 axial; hydrogen bond O15-H···N12 2.13 Å,2.16
5,C1-N2-C3-O4 85°; N2-C3-O4-C5 -40°; C3-O4-C5-C6 -88°; C13-C14-O15-H32 -174°; C19-C20-C22-C23 38°; N2 on C3 equatorial; O4 on C3 axial; Cl21 on C20 equatorial; C22 on C20 axial,2.26